# Conformers, calculated (isolated molecules, atoms numbered as in the SMILES, hydrogens last, ±0.4 kJ/mol)

## C=C[C@H]1CCC[C@H](C(=O)O)N1

conformer: shape, ΔE (kJ/mol)
1: C1-C2-C3-C4 119°; C6-C7-C8-O9 -138°; C7-C8-O10-H23 177°; C2 on C3 equatorial; C8 on C7 axial, 0.00
2: C1-C2-C3-C4 -112°; C6-C7-C8-O9 20°; C7-C8-O10-H23 -177°; C2 on C3 equatorial; C8 on C7 axial, 4.02
3: C1-C2-C3-C4 6°; C6-C7-C8-O9 -139°; C7-C8-O10-H23 176°; C2 on C3 equatorial; C8 on C7 axial, 7.19
4: C1-C2-C3-C4 -141°; C6-C7-C8-O9 -94°; C7-C8-O10-H23 -176°; C2 on C3 axial; C8 on C7 equatorial, 8.67
5: C1-C2-C3-C4 13°; C6-C7-C8-O9 29°; C7-C8-O10-H23 4°; C2 on C3 axial; C8 on C7 equatorial; hydrogen bond O10-H···N11 1.97 Å, 10.13

## C=C[C@H]1CCC[C@@H](C(=O)O)N1

1: C1-C2-C3-C4 120°; C6-C7-C8-O9 -83°; C7-C8-O10-H23 4°; C2 on C3 equatorial; C8 on C7 equatorial; hydrogen bond O10-H···N11 1.99 Å, 0.00
2: C1-C2-C3-C4 118°; C6-C7-C8-O9 142°; C7-C8-O10-H23 -177°; C2 on C3 equatorial; C8 on C7 equatorial, 0.36
3: C1-C2-C3-C4 117°; C6-C7-C8-O9 -15°; C7-C8-O10-H23 179°; C2 on C3 equatorial; C8 on C7 equatorial, 1.74
4: C1-C2-C3-C4 -114°; C6-C7-C8-O9 -83°; C7-C8-O10-H23 3°; C2 on C3 equatorial; C8 on C7 equatorial; hydrogen bond O10-H···N11 1.99 Å, 2.04
5: C1-C2-C3-C4 -113°; C6-C7-C8-O9 -17°; C7-C8-O10-H23 179°; C2 on C3 equatorial; C8 on C7 equatorial, 3.16

## CC[C@H]1CCC=C[C@H]1P(C)C

1: C1-C2-C3-C4 179°; C7-C8-P9-C10 34°, 0.00
2: C1-C2-C3-C4 57°; C7-C8-P9-C10 -74°, 1.49
3: C1-C2-C3-C4 144°; C7-C8-P9-C10 -66°, 8.62
4: C1-C2-C3-C4 -40°; C7-C8-P9-C10 -49°, 9.48
5: C1-C2-C3-C4 -75°; C7-C8-P9-C10 -70°, 14.69

## CC[C@H]1CCC=C[C@@H]1P(C)C

1: C1-C2-C3-C4 58°; C7-C8-P9-C10 157°, 0.00
2: C1-C2-C3-C4 165°; C7-C8-P9-C10 157°, 0.31
3: C1-C2-C3-C4 69°; C7-C8-P9-C10 -43°, 2.23
4: C1-C2-C3-C4 166°; C7-C8-P9-C10 65°, 5.69
5: C1-C2-C3-C4 163°; C7-C8-P9-C10 -87°, 7.47

## COC/C=N/OC(=O)CCc1ccccc1

1: C1-O2-C3-C4 72°; O2-C3-C4-N5 -118°; C4-N5-O6-C7 -137°; N5-O6-C7-O8 2°; O6-C7-C9-C10 -104°, 0.00
2: C1-O2-C3-C4 71°; O2-C3-C4-N5 -122°; C4-N5-O6-C7 -176°; N5-O6-C7-O8 1°; O6-C7-C9-C10 -146°, 1.72
3: C1-O2-C3-C4 179°; O2-C3-C4-N5 133°; C4-N5-O6-C7 -179°; N5-O6-C7-O8 0°; O6-C7-C9-C10 155°, 3.92
4: C1-O2-C3-C4 74°; O2-C3-C4-N5 -121°; C4-N5-O6-C7 -179°; N5-O6-C7-O8 -1°; O6-C7-C9-C10 180°, 3.96
5: C1-O2-C3-C4 179°; O2-C3-C4-N5 -131°; C4-N5-O6-C7 180°; N5-O6-C7-O8 -2°; O6-C7-C9-C10 -179°, 5.36

## COC/C=N\OC(=O)CCc1ccccc1

1: C1-O2-C3-C4 180°; O2-C3-C4-N5 172°; C4-N5-O6-C7 -149°; N5-O6-C7-O8 3°; O6-C7-C9-C10 -108°, 0.00
2: C1-O2-C3-C4 -76°; O2-C3-C4-N5 173°; C4-N5-O6-C7 -154°; N5-O6-C7-O8 4°; O6-C7-C9-C10 -108°, 3.32
3: C1-O2-C3-C4 -180°; O2-C3-C4-N5 178°; C4-N5-O6-C7 -174°; N5-O6-C7-O8 5°; O6-C7-C9-C10 -171°, 8.72
4: C1-O2-C3-C4 -78°; O2-C3-C4-N5 178°; C4-N5-O6-C7 162°; N5-O6-C7-O8 -180°; O6-C7-C9-C10 -95°, 9.10
5: C1-O2-C3-C4 74°; O2-C3-C4-N5 -114°; C4-N5-O6-C7 178°; N5-O6-C7-O8 -180°; O6-C7-C9-C10 -79°, 15.75